## Computed enthalpies of isomers (isolated molecules, 298.15 K)

### C8H11NO2 (±0.2 kcal/mol)

isomer: enthalpy above the lowest of these (kcal/mol)
C#C[C@@]12C[C@@H](OC)CO[C@@H]1N2: 0.0
C#C[C@@]12C[C@H](OC)CO[C@@H]1N2: 0.4

### C8H17NO3 (±0.5 kcal/mol)

CO[C@@](O)(CCC(C)=O)N(C)C: 26.9
CO[C@@](O)(CC(C)=O)CN(C)C: 31.3
CC(=O)CC[C@@H](O)[C@@H](O)N(C)C: 22.1
COCC[C@@H](OC(C)=O)N(C)C: 28.2
CC(=O)OC[C@@](N)(O)C(C)(C)C: 0.0
CN(C)CC(=O)C[C@@H](O)CCO: 32.7

### C6H7N3O2 (±0.5 kcal/mol)

CC(=O)N[C@@](O)(C#N)CC#N: 30.9
COC(=O)c1cnc(N)nc1: 13.1
NC(=O)c1cc(O)cc(N)n1: 0.0
O/N=C/COc1cccnn1: 97.4
CC(=O)Nc1c[nH]c(C=O)n1: 15.0
O/N=C/OCc1cccnn1: 100.0

### C13H17F3N2O (±0.3 kcal/mol)

CN(c1ccccc1CN)[C@H]1C[C@H](OC(F)(F)F)C1: 0.7
CN(c1ccccc1CN)[C@H]1C[C@@H](OC(F)(F)F)C1: 0.0

### C7H8BrNO (±0.2 kcal/mol)

NC(=O)/C=C/C=C\C=C\Br: 1.8
NC(=O)/C=C/C=C/C=C\Br: 0.0
NC(=O)/C=C/C=C/C=C/Br: 0.3
NC(=O)/C=C/C=C\C=C/Br: 1.3

### C5H7NO4 (±0.2 kcal/mol)

NC(=O)/C(O)=C\C(=O)CO: 2.7
NC(=O)/C(O)=C/C(=O)CO: 0.0